Computed proton affinities (gas phase, 298.15 K, ±0.02 eV)

COC(N)C(=O)NCO:

ion formed	atom	proton affinity (eV)
COC([NH3+])C(=O)NCO	N	9.395
COC(N)C(=[OH+])NCO	O	9.365

NC1C2C=CC=CC12:

ion formed	atom	proton affinity (eV)
[NH3+]C1C2C=CC=CC12	N	9.652

CS(=O)CCC(N)=O:

ion formed	atom	proton affinity (eV)
CS(=O)CCC(N)=[OH+]	O	9.781
CS(=[OH+])CCC(N)=O	O	9.772

C=CC1CNC(=O)C1:

ion formed	atom	proton affinity (eV)
C=CC1CNC(=[OH+])C1	O	9.259

COCNCF:

ion formed	atom	proton affinity (eV)
COC[NH2+]CF	N	8.996
C[OH+]CNCF	O	8.757

ClC1CCCO1:

ion formed	atom	proton affinity (eV)
ClC1CCC[OH+]1	O	8.144

NC=S:

ion formed	atom	proton affinity (eV)
NC=[SH+]	S	8.860

CC(=O)NC(C)O:

ion formed	atom	proton affinity (eV)
CC(=[OH+])NC(C)O	O	9.080